## Bonds broken and formed (calculated, gas phase, 298.15 K, bond dissociation enthalpies in kcal/mol, ±0.5 kcal/mol)

CCC1CCC(C=O)C1 + BrBr → O=CC1CCC(CCBr)C1 + Br: ΔH -11.7 kcal/mol
  broken: C-H in CCC1CCC(C=O)C1 101.4, Br-Br in BrBr 46.0
  formed: C-Br in O=CC1CCC(CCBr)C1 71.9, H-Br in Br 87.2

CCC1CCC(SC)C1 + O → CO + CCC1CCC(S)C1: ΔH 13.3 kcal/mol
  broken: C-S in CCC1CCC(SC)C1 73.7, O-H in O 118.6
  formed: C-O in CO 91.8, S-H in CCC1CCC(S)C1 87.2